# Reaction thermochemistry (calculated, isolated molecules, 298.15 K, ±0.7 kcal/mol)

| reaction | ΔH (kcal/mol) |
| --- | --- |
| CS(=O)c1cc([Si](C)(C)CCl)n[nH]1 + Cl (hydrogen chloride) = CS(=O)c1cc([Si](C)(C)C)n[nH]1 + ClCl (chlorine) | 26.1 |
| CS(=O)c1cc([N+](=O)[O-])[nH]n1 + O (water) = CS(=O)c1cc[nH]n1 + O[N+](=O)[O-] (nitric acid) | 24.6 |
| O=S(CCl)c1ccn[nH]1 + Cl (hydrogen chloride) = CS(=O)c1ccn[nH]1 + ClCl (chlorine) | 24.3 |
| CS(=O)c1cc(Br)n[nH]1 + O (water) = CSc1cc(Br)n[nH]1 + OO (hydrogen peroxide) | 49.6 |
| N#Cc1cc(SCCl)[nH]n1 + Cl (hydrogen chloride) = CSc1cc(C#N)n[nH]1 + ClCl (chlorine) | 27.4 |
| CSc1[nH]nc(C(N)=O)c1[N+](=O)[O-] + O (water) = CSc1cc(C(N)=O)n[nH]1 + O[N+](=O)[O-] (nitric acid) | 21.3 |
| CSc1cc(CCl)n[nH]1 + Cl (hydrogen chloride) = CSc1cc(C)n[nH]1 + ClCl (chlorine) | 27.6 |
| CSc1cc(C2(Cl)CC2)[nH]n1 + Cl (hydrogen chloride) = CSc1cc(C2CC2)[nH]n1 + ClCl (chlorine) | 28.7 |
| CSc1n[nH]c(F)c1Cl + Cl (hydrogen chloride) = CSc1cc(F)[nH]n1 + ClCl (chlorine) | 24.0 |
| CSc1cc(N(C)CCl)n[nH]1 + Cl (hydrogen chloride) = CSc1cc(N(C)C)n[nH]1 + ClCl (chlorine) | 33.2 |
| CSc1[nH]nc(NC(C)=O)c1Cl + Cl (hydrogen chloride) = CSc1cc(NC(C)=O)n[nH]1 + ClCl (chlorine) | 24.3 |
| CS(=O)c1cc(O)[nH]n1 + O (water) = CSc1cc(O)[nH]n1 + OO (hydrogen peroxide) | 48.6 |